Distorted molecules: calculated positions (Å) and forces (eV/Å, ±0.009); atoms in the order of the SMILES, hydrogens last

C=CC/C=N\CNC(C)=O

Energy above the relaxed shape: 2.937 eV

22
positions, forces
C 1.990 -1.939 -1.825 -2.228 -1.072 -1.568
C 0.640 -2.126 -1.896 3.330 2.549 1.134
C -0.227 -1.714 -0.825 -5.694 -2.889 2.689
C 0.334 -1.524 0.517 1.434 -4.211 2.067
N 0.984 -0.572 0.994 0.144 0.602 0.805
C 0.957 0.545 0.170 -2.217 3.196 0.950
N -0.040 1.611 0.983 11.015 -2.469 0.134
C -1.257 1.653 0.717 -2.601 4.076 2.307
C -1.861 2.757 1.539 -2.434 -2.492 3.598
O -1.870 1.110 -0.131 -1.860 -2.503 -2.823
H 2.566 -2.084 -2.711 0.392 -0.204 -0.346
H 2.499 -1.734 -0.943 0.653 0.433 1.428
H 0.179 -2.207 -2.802 -0.967 -0.776 -2.370
H -0.934 -2.720 -0.602 1.455 2.135 -0.654
H -1.117 -0.987 -0.872 1.605 -0.436 -1.145
H 0.430 -2.443 1.217 -0.687 1.150 -1.292
H 0.436 0.431 -0.782 0.360 0.162 0.001
H 1.965 0.919 0.096 -0.005 0.803 -0.153
H 0.521 2.105 1.740 -1.991 -0.859 -1.498
H -2.108 3.518 0.910 -0.904 2.103 -1.594
H -2.801 2.253 1.967 0.852 1.114 -0.757
H -1.374 3.148 2.458 0.349 -0.414 -0.911

FC(F)(F)O[C@@H]1C=C(Oc2ccccc2)C1

Energy above the relaxed shape: 11.137 eV

25
positions, forces
F -3.663 1.771 -2.872 0.169 2.987 -0.233
C -2.928 2.784 -2.078 -6.769 -10.102 5.118
F -3.830 3.483 -1.410 0.853 0.006 -0.763
F -2.126 3.350 -2.691 5.660 6.469 -6.435
O -2.314 1.881 -1.253 -7.142 5.803 4.559
C -1.395 1.137 -1.654 -4.017 -10.637 -2.499
C -0.995 0.165 -0.468 3.396 2.677 -2.290
C 0.282 0.720 -0.614 -1.699 -3.448 2.547
O 1.514 0.378 -0.032 -0.753 2.366 -2.482
C 1.510 -0.557 0.889 1.451 -6.445 0.062
C 0.830 -0.605 2.008 7.959 -13.522 -2.529
C 0.959 -1.594 3.073 5.369 -4.989 -8.066
C 1.731 -2.872 2.726 -3.113 8.548 -0.502
C 2.408 -2.769 1.471 -0.590 -9.749 11.681
C 2.217 -1.937 0.659 -1.278 15.394 -11.867
C -0.175 1.657 -1.622 12.611 4.233 -4.822
H -1.800 0.373 -2.629 1.551 2.383 2.274
H -1.451 -0.612 0.033 -0.875 -1.382 0.972
H 0.421 0.003 2.382 -10.446 15.835 7.606
H 0.533 -1.710 3.934 -3.005 0.703 4.794
H 1.679 -3.534 3.492 0.697 -2.531 1.463
H 2.852 -3.657 1.424 2.804 -3.198 -1.778
H 2.772 -1.730 -0.284 -0.222 -1.321 0.425
H 0.496 1.526 -2.756 -1.729 0.349 3.012
H 0.063 2.710 -1.368 -0.880 -0.427 -0.248

OCC1=CCC[C@@H]1c1ccco1

Energy above the relaxed shape: 3.376 eV

24
positions, forces
O -0.735 -2.236 1.838 1.405 1.238 -2.352
C -0.271 -2.251 0.279 3.119 4.133 4.516
C -0.784 -0.944 -0.345 -2.764 -5.951 -4.472
C -1.604 -1.064 -1.465 -0.189 0.217 -2.031
C -2.026 0.354 -2.023 1.561 -0.631 3.043
C -0.989 1.302 -1.154 -1.844 -3.377 -2.129
C -0.701 0.417 0.032 0.820 2.261 3.263
C 0.659 0.718 0.622 -0.443 0.490 -0.885
C 1.683 1.414 0.081 2.996 -0.770 4.764
C 2.864 1.387 1.205 -8.527 -2.818 -0.746
C 2.180 0.654 2.190 2.998 -0.133 -1.253
O 0.945 0.170 1.845 0.625 1.392 -0.355
H -0.266 -1.401 2.162 -0.921 -1.829 -0.606
H -0.522 -3.190 -0.150 -0.439 -0.333 -0.324
H 0.943 -2.082 0.432 -2.892 -0.957 -0.747
H -1.942 -1.980 -2.200 1.113 1.916 2.602
H -3.081 0.553 -1.938 -0.500 0.134 0.924
H -1.890 0.515 -3.038 0.851 -0.136 -2.005
H -1.463 2.183 -0.896 -0.464 1.974 0.454
H -0.162 1.391 -1.853 0.303 0.342 0.468
H -1.521 0.513 0.829 1.147 0.526 -0.679
H 1.847 1.943 -0.782 -0.327 0.905 -1.926
H 3.816 1.697 1.104 2.816 1.041 0.017
H 2.681 0.082 2.959 -0.446 0.366 0.458